Conformers, computed (isolated molecules, atoms numbered as in the SMILES, hydrogens last, machine-learned potential, ±0.1 kcal/mol):

C=C[C@]12CC[C@@H]1COCS2

| conformer | shape | ΔE (kcal/mol) |
| --- | --- | --- |
| 1 | C1-C2-C3-C4 -123°; C2 on C3 axial; C4 on C3 equatorial; C5 on C6 equatorial | 0.00 |
| 2 | C1-C2-C3-C4 -17° | 1.30 |
| 3 | C1-C2-C3-C4 92°; C2 on C3 axial; C4 on C3 equatorial; C5 on C6 equatorial | 1.31 |
| 4 | C1-C2-C3-C4 88° | 4.64 |

C=C[C@]12CCC[C@H]1CCS[C@H](C)C2

| conformer | shape | ΔE (kcal/mol) |
| --- | --- | --- |
| 1 | C1-C2-C3-C4 -126° | 0.00 |
| 2 | C1-C2-C3-C4 -1° | 0.45 |
| 3 | C1-C2-C3-C4 104° | 0.76 |
| 4 | C1-C2-C3-C4 -12° | 1.26 |

C=C[C@]12CCC[C@H]1CCS[C@@H](C)C2

| conformer | shape | ΔE (kcal/mol) |
| --- | --- | --- |
| 1 | C1-C2-C3-C4 -116° | 0.00 |
| 2 | C1-C2-C3-C4 -7° | 0.58 |
| 3 | C1-C2-C3-C4 117° | 1.04 |
| 4 | C1-C2-C3-C4 111° | 1.07 |

C=C[C@]12CCC[C@@H]1CCS[C@H](C)C2

| conformer | shape | ΔE (kcal/mol) |
| --- | --- | --- |
| 1 | C1-C2-C3-C4 -5° | 0.00 |
| 2 | C1-C2-C3-C4 4° | 0.45 |
| 3 | C1-C2-C3-C4 -117° | 0.54 |
| 4 | C1-C2-C3-C4 -132° | 1.58 |
| 5 | C1-C2-C3-C4 95° | 2.10 |

C=C[C@]12CCC[C@@H]1CCS[C@@H](C)C2

| conformer | shape | ΔE (kcal/mol) |
| --- | --- | --- |
| 1 | C1-C2-C3-C4 -103° | 0.00 |
| 2 | C1-C2-C3-C4 86° | 0.49 |
| 3 | C1-C2-C3-C4 102° | 3.63 |
| 4 | C1-C2-C3-C4 -4° | 4.00 |
| 5 | C1-C2-C3-C4 -121° | 4.83 |

C=C[C@]12CCCC[C@]1(C(F)(F)F)CCC2

| conformer | shape | ΔE (kcal/mol) |
| --- | --- | --- |
| 1 | C1-C2-C3-C4 -117°; C7-C8-C9-F10 -51°; C2 on C3 axial; C15 on C3 equatorial; C9 on C8 axial; C13 on C8 equatorial | 0.00 |
| 2 | C1-C2-C3-C4 134°; C7-C8-C9-F10 -172°; C2 on C3 axial; C15 on C3 equatorial; C9 on C8 axial; C13 on C8 equatorial | 2.14 |
| 3 | C1-C2-C3-C4 -8°; C7-C8-C9-F10 -67° | 3.82 |
| 4 | C1-C2-C3-C4 133°; C7-C8-C9-F10 178° | 6.21 |